Heats of reaction, computed (isolated molecules, 298.15 K, from a machine-learned potential, ±3 kJ/mol)

reaction: type; reaction enthalpy (kJ/mol); ΔG (kJ/mol)
O=C(O)N1OCCC1Cl + Cl -> O=C(O)N1CCCO1 + ClCl: reverse of the chlorination of a saturated carbon; 118.6; 116.6
CNC(=O)N1CCCO1 + O -> O=C(O)N1CCCO1 + CN: reverse of the condensation of the acid with methylamine; 39.0; 37.6
O=CN1CC(Cl)CO1 + Cl -> O=CN1CCCO1 + ClCl: reverse of the chlorination of a saturated carbon; 116.5; 113.3
O=CN1CCC(Cl)O1 + Cl -> O=CN1CCCO1 + ClCl: reverse of the chlorination of a saturated carbon; 138.7; 135.3
OB(O)N1CC(Cl)CO1 + Cl -> OB(O)N1CCCO1 + ClCl: reverse of the chlorination of a saturated carbon; 120.2; 116.3
OB(O)N1OCCC1Cl + Cl -> OB(O)N1CCCO1 + ClCl: reverse of the chlorination of a saturated carbon; 134.1; 132.7